Electron affinities of radicals (calculated, gas phase, 298.15 K, from a machine-learned potential, ±0.5 kcal/mol):

{"radical": "CN(C)CN=CC[NH]", "anion": "CN(C)CN=CC[NH-]", "electron_affinity_kcal_per_mol": 26.9}